**Reaction energies (computed, isolated molecules, 298.15 K, from a machine-learned potential, ±0.03 eV)**

reaction	type	reaction enthalpy (eV)	ΔG (eV)
C#CCC(OC)(OC)C(=O)OC + C (methane) → C#CCC(OC)OC + COC(C)=O (methyl acetate)	exchange of groups with methane	-0.042	-0.191
C#CCC(OC)(OC)C(=O)OC + C (methane) → C#CCC(C)(OC)OC + COC=O (methyl formate)	exchange of groups with methane	0.059	-0.026
C#CCC(OC)(OC)C(=O)OC + O (water) → C#CCC(OC)(OC)C(=O)O + CO (methanol)	hydrolysis of the C(=O)-O bond	0.260	0.209
C#CCC(OC)(OC)C(=O)OC + ClCl (chlorine) → C#CCC(OC)(OC)C(=O)OCCl + Cl (hydrogen chloride)	chlorination of a saturated carbon	-1.229	-1.190
C#CCC(OC)(OC)c1ccc(C#N)cc1 + C (methane) → C#CCC (ethylacetylene) + COC(OC)c1ccc(C#N)cc1	exchange of groups with methane	0.292	0.156
C#CCC(OC)(OC)c1ccc(C#N)cc1 + O (water) → C#CCC(OC)(OC)c1ccc(C(N)=O)cc1	addition of water to the C≡N bond	-0.752	-0.256
C#CCC(OC)(OC)c1ccc(C#N)cc1 + ClCl (chlorine) → C#CCC(OC)(OCCl)c1ccc(C#N)cc1 + Cl (hydrogen chloride)	chlorination of a saturated carbon	-1.259	-1.225
C#CCC(OC)(OC)c1ccc(C#N)cc1 + C (methane) → C#C (acetylene) + CCC(OC)(OC)c1ccc(C#N)cc1	exchange of groups with methane	0.266	0.265
C#CCC(OC)OC + C (methane) → C#C (acetylene) + CCC(OC)OC	exchange of groups with methane	0.272	0.276
C#CCC(OC)OC + [H][H] (hydrogen) → C=CCC(OC)OC	hydrogenation of the C#C bond to C=C	-1.755	-1.382
C#CCC(OC)OC + ClCl (chlorine) → C#CCC(Cl)(OC)OC + Cl (hydrogen chloride)	chlorination of a saturated carbon	-1.463	-1.414
C#CCC(OC)OC + ClCl (chlorine) → C#CC(Cl)C(OC)OC + Cl (hydrogen chloride)	chlorination of a saturated carbon	-1.064	-1.042
C#CCCC(OC)(OC)OC(C)=O + O (water) → C#CCCC(O)(OC)OC + CC(=O)O (acetic acid)	hydrolysis of the C(=O)-O bond	-0.163	-0.228
C#CCCC(OC)(OC)OC(C)=O + C (methane) → C#CC (propyne) + CCC(OC)(OC)OC(C)=O	exchange of groups with methane	0.107	0.051
C#CCCC(OC)(OC)OC(C)=O + [H][H] (hydrogen) → C=CCCC(OC)(OC)OC(C)=O	hydrogenation of the C#C bond to C=C	-1.740	-1.357
C#CCCC(OC)(OC)OC(C)=O + ClCl (chlorine) → C#CC(Cl)CC(OC)(OC)OC(C)=O + Cl (hydrogen chloride)	chlorination of a saturated carbon	-1.047	-1.000